# Computed proton affinity by substituent (gas phase, 298.15 K, machine-learned potential, ±2 kJ/mol)

substituent,molecule,product,proton affinity (kJ/mol)
bromo,C#CCC(=O)NCBr,C#CCC(=[OH+])NCBr,854
mercapto,C#CCC(=O)NCS,C#CCC(=[OH+])NCS,869
vinyl,C#CCC(=O)NCC=C,C#CCC(=[OH+])NCC=C,890
methoxycarbonyl,C#CCC(=O)NCC(=O)OC,C#CCC(=[OH+])NCC(=O)OC,893
cyclopropyl,C#CCC(=O)NCC1CC1,C#CCC(=[OH+])NCC1CC1,899